Proton affinities (calculated, isolated molecules, 298.15 K, ±0.02 eV)

CC#CC(C)C=O

ion formed: atom; proton affinity (eV)
- CC#CC(C)C=[OH+]: O; 8.458

CC#CC(C=O)CBr

- CC#CC(C=[OH+])CBr: O; 8.358

CC#CC(C=O)CCF

- CC#CC(C=[OH+])CCF: O; 8.557

CC#CC(C=O)CS

- CC#CC(C=O)C[SH2+]: S; 8.524
- CC#CC(C=[OH+])CS: O; 8.344